Electron affinities of radicals, computed (isolated molecules, 298.15 K, from a machine-learned potential, ±0.02 eV):

| radical | anion | electron affinity (eV) |
| --- | --- | --- |
| [NH]C(=O)CC(N)=O | [NH-]C(=O)CC(N)=O | 3.478 |
| NC(=O)[CH]C(N)=O | NC(=O)[CH-]C(N)=O | 2.535 |
| [NH]CC(=O)CC(=O)B(O)O | [NH-]CC(=O)CC(=O)B(O)O | 1.606 |
| N[CH]C(=O)CC(=O)B(O)O | N[CH-]C(=O)CC(=O)B(O)O | 2.195 |
| NCC(=O)[CH]C(=O)B(O)O | NCC(=O)[CH-]C(=O)B(O)O | 3.600 |
| NCC(=O)CC(=O)B([O])O | NCC(=O)CC(=O)B([O-])O | 3.668 |